# Bonds broken and formed (computed, gas phase, 298.15 K, bond dissociation enthalpies in kJ/mol, ±2 kJ/mol)

NC(=O)C1OC1CCl + Cl (hydrogen chloride) -> NC(=O)C1OC1Cl + CCl (chloromethane)
Broken: C-C in NC(=O)C1OC1CCl 395, Cl-H in Cl (hydrogen chloride) 431
Formed: C-Cl in NC(=O)C1OC1Cl 372, C-H in CCl (chloromethane) 415
ΔH = 826 - 787 = 39 kJ/mol

NC(=O)C1OC1F + N (ammonia) -> NC(=O)C1OC1N + F (hydrogen fluoride)
Broken: C-F in NC(=O)C1OC1F 510, N-H in N (ammonia) 449
Formed: C-N in NC(=O)C1OC1N 413, F-H in F (hydrogen fluoride) 570
ΔH = 959 - 983 = -24 kJ/mol